## Computed conformers of NS(=O)(=O)[C@@H]1CC[C@H]2CCS[C@H]21 (gas phase, atoms numbered as in the SMILES, hydrogens last, ±0.1 kcal/mol)

conformer: shape | relative energy (kcal/mol)
1: H13-N1-S2-O3 124°; N1-S2-C5-C6 -178° | 0.00
2: H13-N1-S2-O3 132°; N1-S2-C5-C6 -67° | 0.14
3: H13-N1-S2-O3 -127°; N1-S2-C5-C6 -60° | 0.97
4: H13-N1-S2-O3 -126°; N1-S2-C5-C6 62° | 1.22
5: H13-N1-S2-O3 130°; N1-S2-C5-C6 178° | 1.43